# Calculated conformers (gas phase, atoms numbered as in the SMILES, hydrogens last, from a machine-learned potential, ±0.1 kcal/mol)

## O=C1N[C@@H](CO)[C@@H]1c1ccccc1

conformer  shape                                                   energy above the lowest (kcal/mol)
1          N3-C4-C5-O6 52°; C4-C5-O6-H18 -52°; C4-C7-C8-C9 -136°   0.00
2          N3-C4-C5-O6 -68°; C4-C5-O6-H18 176°; C4-C7-C8-C9 -140°  0.48
3          N3-C4-C5-O6 173°; C4-C5-O6-H18 -178°; C4-C7-C8-C9 50°   0.66
4          N3-C4-C5-O6 -65°; C4-C5-O6-H18 76°; C4-C7-C8-C9 42°     0.87
5          N3-C4-C5-O6 172°; C4-C5-O6-H18 77°; C4-C7-C8-C9 61°     1.27

## O=C1N[C@@H](CO)[C@H]1c1ccccc1

conformer  shape                                                  energy above the lowest (kcal/mol)
1          N3-C4-C5-O6 177°; C4-C5-O6-H18 -75°; C4-C7-C8-C9 87°   0.00
2          N3-C4-C5-O6 44°; C4-C5-O6-H18 72°; C4-C7-C8-C9 108°    0.55
3          N3-C4-C5-O6 -67°; C4-C5-O6-H18 176°; C4-C7-C8-C9 -80°  0.64
4          N3-C4-C5-O6 -65°; C4-C5-O6-H18 -72°; C4-C7-C8-C9 -84°  1.35
5          N3-C4-C5-O6 -66°; C4-C5-O6-H18 80°; C4-C7-C8-C9 101°   1.38